Heats of reaction (calculated, isolated molecules, 298.15 K, machine-learned potential, ±3 kJ/mol):

reaction                                                                  type                                           ΔH (kJ/mol)  Gibbs energy of reaction (kJ/mol)  log10 K
C=CCC(C)(C)C(C)(C)C + Cl (hydrogen chloride) → CC(C)(C)C(C)(C)CCCCl       addition of hydrogen chloride to the C=C bond  -58.8        -13.7                              2.4
C=CCC(C)(C)C(C)(C)C + C=CC=C (1,3-butadiene) → CC(C)(C)C(C)(C)CC1CC=CCC1  Diels-Alder reaction with 1,3-butadiene        -153.1       -90.2                              15.8
C=CCC(C)(C)C(C)(C)C + O (water) → CC(C)(C)C(C)(C)CCCO                     addition of water to the C=C bond              -29.7        15.3                               -2.7
C=CCC(C)(C)C(C)(C)C + O (water) → CC(O)CC(C)(C)C(C)(C)C                   addition of water to the C=C bond              -43.7        4.4                                -0.8
C=CCC(C)(C)C(C)(C)C + C (methane) → C=CCC(C)(C)C(C)C + CC (ethane)        exchange of groups with methane                8.3          -0.3                               0.1
C=CCC(C)(C)C(C)(C)C + BrBr (bromine) → CC(C)(C)C(C)(C)CC(Br)CBr           addition of bromine to the C=C bond            -118.1       -68.3                              12.0
C=CCC(C)(C)C(C)(C)C + Br (hydrogen bromide) → CC(C)(C)C(C)(C)CCCBr        addition of hydrogen bromide to the C=C bond   -68.3        -22.4                              3.9
C=CCC(C)(C)C(C)(C)C + [H][H] (hydrogen) → CCCC(C)(C)C(C)(C)C              hydrogenation of the C=C bond                  -121.5       -85.6                              15.0